**Calculated geometry (gas phase, Å, at the energy minimum)**

31
C11H16N2O2
C -0.127 5.054 1.451
H -1.143 4.656 1.404
H -2.266 -4.991 -0.915
H 0.308 4.820 2.424
C 1.579 -1.023 -0.064
N -1.760 -2.502 -1.920
C 0.308 2.304 1.272
H -0.527 -4.699 -1.078
H 1.803 -1.473 0.902
H -2.300 -3.162 -2.462
C 1.344 0.457 0.091
O -0.473 -2.246 1.423
C 0.850 3.201 0.354
H 0.138 0.241 1.843
C 0.561 0.941 1.134
C 1.639 2.729 -0.694
H 2.053 3.441 -1.394
H 2.424 -1.198 -0.729
C -1.664 -2.953 -0.531
H -1.268 -4.782 0.530
H -2.238 -1.612 -1.976
C 1.879 1.370 -0.818
O 0.669 4.549 0.398
N 0.429 -1.729 -0.598
H -0.154 6.130 1.316
H 0.233 -1.741 -1.586
C -0.518 -2.259 0.200
H -0.302 2.647 2.093
H -2.558 -2.729 0.056
C -1.415 -4.454 -0.496
H 2.497 1.014 -1.633
SMILES: COc1ccc(CNC(=O)[C@H](C)N)cc1

30
C10H15N3O2
N 0.731 3.444 2.641
C -0.826 -0.981 -2.716
C 1.400 -0.987 0.970
H -0.124 -2.986 -0.088
N 0.887 -0.034 1.937
H 1.199 1.004 -0.855
C -0.111 -2.102 -0.714
O 2.324 1.642 1.395
H -1.395 -2.992 -2.183
H 0.744 4.100 3.409
H 1.383 -1.979 1.421
H 1.303 1.923 4.027
C 0.625 0.134 -1.149
C -0.837 -2.111 -1.908
H -0.930 1.922 4.320
C 1.382 1.210 2.046
H 0.041 -0.215 2.453
H -3.025 -2.237 -3.594
H 1.572 3.579 2.091
C -2.242 -1.993 -4.314
O -1.493 -0.871 -3.896
H 2.437 -0.712 0.786
C -0.090 0.144 -2.330
H -0.093 1.009 -2.978
H -1.266 1.995 2.733
H -2.696 -1.714 -5.259
H -1.601 -2.864 -4.461
C 0.708 2.075 3.119
C 0.623 -0.995 -0.320
N -0.632 1.591 3.413
SMILES: COc1ccc(CNC(=O)C(N)N)cc1

32
C11H16FN2OP
C 0.838 -1.514 -0.842
H -2.396 -2.355 -2.623
C -0.660 0.230 -2.584
H -1.714 0.405 1.904
H -2.099 -1.763 -0.976
O -2.061 0.603 -0.676
C 1.580 1.149 2.048
P -0.119 -1.555 -2.407
H 0.792 1.749 -1.263
H 0.428 3.119 0.653
C 1.999 0.197 2.972
C -0.680 0.352 2.219
N 0.423 0.952 -3.253
H 0.078 1.802 -3.680
H 2.306 1.832 1.627
C -1.009 0.855 -1.250
H 0.246 -1.181 0.011
H -1.593 0.186 -3.154
C 1.055 -0.664 3.499
H -1.224 2.500 0.752
H 3.030 0.120 3.285
H 1.202 -2.523 -0.647
F 1.449 -1.587 4.393
H 1.704 -0.863 -0.955
C -0.183 2.219 0.601
C 0.245 1.234 1.659
H -1.451 -3.340 -1.506
N -0.067 1.680 -0.742
H 0.815 0.379 -3.990
C -0.281 -0.605 3.145
H -0.983 -1.296 3.587
C -1.672 -2.317 -1.810
SMILES: CP(C)[C@H](N)C(=O)NCc1ccc(F)cc1

25
C6H12F3N2OP
H 1.846 1.254 0.500
H 2.652 -1.545 0.334
H -1.706 -2.055 0.203
H -2.536 1.443 -1.730
H 0.228 -0.256 1.546
H -0.944 0.901 -1.170
H -1.864 -1.469 1.859
C -1.984 0.604 -1.308
F 1.932 0.608 -2.000
C -1.583 -1.184 0.845
C 2.073 -0.698 -0.036
C 2.667 -0.334 -1.393
H -2.018 -0.224 -2.013
O 0.277 -1.862 -1.145
H -2.517 1.326 2.361
N 2.174 0.392 0.919
C -2.245 1.516 1.323
H -2.767 2.417 1.003
F 2.792 -1.364 -2.212
H -1.171 1.699 1.257
C 0.624 -1.185 -0.195
N -0.183 -0.821 0.821
F 3.896 0.186 -1.220
H 3.138 0.540 1.183
P -2.782 0.111 0.266
SMILES: CP(C)CNC(=O)[C@H](N)C(F)(F)F

29
C8H17N2OP
H -4.295 0.506 -1.578
N 0.056 0.798 1.996
H 2.849 0.576 1.392
H 0.303 -1.115 1.244
H -0.911 -1.390 -2.863
H -1.550 -1.195 -1.222
H 3.959 -1.607 0.986
C 0.656 0.229 -0.335
H 2.334 -2.406 0.831
H -3.019 0.713 -0.371
H -0.819 2.594 -1.996
H 0.198 1.277 -2.581
C -1.769 -1.057 -2.282
C 0.795 -0.142 1.147
H -3.597 2.102 -1.323
C 2.923 -1.624 1.286
P -2.148 0.692 -2.681
H -0.090 0.383 2.906
O 1.355 -0.289 -1.191
H -0.855 1.439 0.193
C -3.370 1.036 -1.353
H 1.762 -1.709 3.180
C -0.655 1.517 -1.947
C 2.243 -0.314 1.521
H 3.384 -0.903 3.343
H -2.629 -1.671 -2.548
N -0.308 1.139 -0.598
H 0.623 1.624 2.154
C 2.580 -1.201 2.689
SMILES: CP(C)CNC(=O)[C@H](N)C1CC1